# Calculated geometry (isolated molecules, Å, at the energy minimum)

## O=S(=O)(N/C=N/O)c1oncc1/C=N\O, C5H6N4O5S

21
O=S(=O)(N/C=N/O)c1oncc1/C=N\O
O -1.170 -1.450 -2.721
S -0.634 -1.349 -1.415
O 0.430 -2.160 -0.938
N -1.886 -1.548 -0.389
C -1.676 -1.597 0.993
N -2.585 -1.138 1.753
O -2.240 -1.352 3.091
C -0.122 0.317 -1.170
O -1.023 1.243 -1.516
N -0.492 2.499 -1.229
C 0.692 2.282 -0.730
C 1.008 0.886 -0.654
C 2.193 0.193 -0.171
N 3.252 0.700 0.342
O 3.198 2.092 0.413
H -2.753 -1.125 -0.694
H -0.761 -2.064 1.335
H -2.982 -0.966 3.561
H 1.300 3.115 -0.433
H 2.208 -0.884 -0.240
H 4.044 2.308 0.811

Rotational constants (GHz): 0.671, 0.385, 0.338

## O=S(=O)(N/C=N\O)c1oncc1/C=N\O, C5H6N4O5S

21
O=S(=O)(N/C=N\O)c1oncc1/C=N\O
O -0.702 -2.558 1.087
S -0.434 -1.683 0.006
O 0.276 -2.070 -1.161
N -1.860 -1.082 -0.487
C -2.924 -0.858 0.380
N -3.952 -0.172 0.071
O -3.812 0.327 -1.239
C 0.420 -0.292 0.662
O -0.141 0.257 1.745
N 0.634 1.348 2.134
C 1.618 1.410 1.282
C 1.551 0.378 0.289
C 2.424 0.061 -0.831
N 3.467 0.692 -1.223
O 3.741 1.813 -0.439
H -1.879 -0.607 -1.379
H -2.875 -1.314 1.355
H -4.626 0.819 -1.362
H 2.358 2.181 1.386
H 2.186 -0.811 -1.422
H 4.532 2.163 -0.854

Rotational constants (GHz): 0.915, 0.330, 0.310

## CC[C@@H](C=O)CCl, C5H9ClO

16
CC[C@@H](C=O)CCl
C 1.117 0.606 1.193
C -0.357 0.247 1.054
C -0.751 -0.182 -0.366
C -0.668 1.010 -1.287
O -0.025 1.047 -2.308
C 0.067 -1.325 -0.933
Cl -0.085 -2.787 0.083
H 1.322 1.002 2.185
H 1.417 1.360 0.464
H 1.751 -0.268 1.051
H -0.611 -0.558 1.742
H -0.975 1.104 1.331
H -1.806 -0.476 -0.343
H -1.247 1.892 -0.956
H 1.122 -1.078 -0.983
H -0.272 -1.592 -1.928

Rotational constants (GHz): 2.819, 1.460, 1.114

## CS[C@@]1(F)CN[C@@]2(C(=O)O)CCN[C@@]2(OC(F)(F)F)C1, C10H14F4N2O3S

34
CS[C@@]1(F)CN[C@@]2(C(=O)O)CCN[C@@]2(OC(F)(F)F)C1
C -2.231 -2.403 -2.494
S -2.085 -0.958 -1.426
C -0.956 -1.603 -0.164
F -1.468 -2.809 0.308
C 0.444 -1.873 -0.696
N 1.148 -0.654 -1.058
C 1.251 0.382 -0.029
C 2.426 0.053 0.882
O 3.428 0.705 0.971
O 2.237 -1.093 1.569
C 1.444 1.736 -0.703
C 0.028 2.130 -1.104
N -0.776 1.572 -0.025
C -0.083 0.607 0.735
O 0.361 1.134 2.052
C -0.363 2.080 2.656
F 0.024 2.144 3.926
F -0.193 3.296 2.131
F -1.679 1.826 2.645
C -0.881 -0.656 1.025
H -1.295 -2.631 -2.997
H -2.978 -2.144 -3.241
H -2.575 -3.258 -1.922
H 0.401 -2.518 -1.571
H 0.995 -2.399 0.081
H 0.714 -0.252 -1.879
H 3.030 -1.219 2.106
H 2.137 1.669 -1.538
H 1.846 2.438 0.024
H -0.256 1.702 -2.071
H -0.090 3.211 -1.165
H -1.743 1.380 -0.218
H -1.881 -0.392 1.369
H -0.379 -1.203 1.822

Rotational constants (GHz): 0.466, 0.262, 0.228

## CS[C@@]1(F)CN[C@]2(C(=O)O)CCN[C@@]2(OC(F)(F)F)C1, C10H14F4N2O3S

34
CS[C@@]1(F)CN[C@]2(C(=O)O)CCN[C@@]2(OC(F)(F)F)C1
C 1.921 3.426 -1.380
S 2.755 1.891 -0.939
C 1.350 0.752 -0.954
F 0.789 0.757 -2.231
C 1.937 -0.643 -0.705
N 0.976 -1.715 -0.400
C 0.054 -1.277 0.633
C 0.860 -1.128 1.935
O 0.630 -0.336 2.809
O 1.823 -2.047 2.052
C -1.124 -2.196 0.981
C -2.121 -1.215 1.646
N -1.734 0.161 1.233
C -0.703 0.006 0.258
O -1.307 -0.380 -1.014
C -2.381 0.277 -1.480
F -2.329 1.595 -1.298
F -3.523 -0.155 -0.939
F -2.456 0.045 -2.786
C 0.257 1.158 0.042
H 1.325 3.283 -2.278
H 1.306 3.798 -0.566
H 2.709 4.145 -1.586
H 2.637 -0.564 0.130
H 2.506 -0.925 -1.588
H 0.453 -1.958 -1.232
H 1.858 -2.512 1.195
H -1.534 -2.618 0.066
H -0.839 -3.010 1.645
H -3.139 -1.422 1.325
H -2.077 -1.286 2.730
H -1.348 0.656 2.025
H -0.259 2.041 -0.324
H 0.726 1.394 0.996

Rotational constants (GHz): 0.386, 0.340, 0.224

## CS[C@@]1(F)CN[C@]2(C(=O)O)CCN[C@]2(OC(F)(F)F)C1, C10H14F4N2O3S

34
CS[C@@]1(F)CN[C@]2(C(=O)O)CCN[C@]2(OC(F)(F)F)C1
C -1.995 -3.053 -2.121
S -0.420 -2.364 -2.661
C 0.112 -1.545 -1.147
F 0.277 -2.513 -0.144
C 1.465 -0.914 -1.426
N 1.916 -0.207 -0.236
C 1.092 0.912 0.209
C 1.084 2.033 -0.817
O 0.583 1.947 -1.910
O 1.773 3.118 -0.419
C 1.527 1.299 1.618
C 0.959 0.163 2.473
N -0.222 -0.314 1.735
C -0.316 0.344 0.481
O -1.141 1.560 0.564
C -2.188 1.598 1.397
F -2.932 2.646 1.058
F -2.963 0.511 1.330
F -1.840 1.762 2.675
C -0.885 -0.517 -0.636
H -2.318 -3.717 -2.918
H -1.861 -3.631 -1.211
H -2.745 -2.280 -1.979
H 2.178 -1.709 -1.639
H 1.364 -0.277 -2.310
H 2.882 0.076 -0.321
H 1.735 3.746 -1.153
H 2.608 1.389 1.698
H 1.083 2.255 1.887
H 0.674 0.515 3.463
H 1.682 -0.643 2.580
H -0.233 -1.314 1.617
H -1.785 -1.015 -0.278
H -1.149 0.141 -1.461

Rotational constants (GHz): 0.424, 0.273, 0.225